Computed conformers (isolated molecules, atoms numbered as in the SMILES, hydrogens last, machine-learned potential, ±0.4 kJ/mol):

**C1CC[C@H]2COCN[C@@H]2NC1**

conformer,shape,ΔE (kJ/mol)
1,C3 on C4 equatorial; N10 on C9 equatorial,0.0
2,C3 on C4 equatorial; N10 on C9 equatorial,9.4
3,differs in other angles,22.3
4,differs in other angles,28.4

**CC(=O)NC[C@H](C#N)[S@](C)=O**

conformer,shape,ΔE (kJ/mol)
1,C1-C2-N4-C5 -178°; C2-N4-C5-C6 68°; N4-C5-C6-C7 174°; C5-C6-S9-C10 159°,0.0
2,C1-C2-N4-C5 -175°; C2-N4-C5-C6 79°; N4-C5-C6-C7 -164°; C5-C6-S9-C10 77°; hydrogen bond N4-H···O11 2.18 Å,2.4
3,C1-C2-N4-C5 -172°; C2-N4-C5-C6 78°; N4-C5-C6-C7 -164°; C5-C6-S9-C10 76°; hydrogen bond N4-H···O11 2.20 Å,2.5
4,C1-C2-N4-C5 177°; C2-N4-C5-C6 -69°; N4-C5-C6-C7 -60°; C5-C6-S9-C10 171°,2.8
5,C1-C2-N4-C5 174°; C2-N4-C5-C6 -110°; N4-C5-C6-C7 48°; C5-C6-S9-C10 167°; hydrogen bond N4-H···O11 2.15 Å,3.5

**CC(=O)NC[C@H](C#N)[S@@](C)=O**

conformer,shape,ΔE (kJ/mol)
1,C1-C2-N4-C5 -174°; C2-N4-C5-C6 77°; N4-C5-C6-C7 -167°; C5-C6-S9-C10 -165°; hydrogen bond N4-H···O11 2.24 Å,0.0
2,C1-C2-N4-C5 -171°; C2-N4-C5-C6 74°; N4-C5-C6-C7 -168°; C5-C6-S9-C10 -165°; hydrogen bond N4-H···O11 2.24 Å,0.2
3,C1-C2-N4-C5 -170°; C2-N4-C5-C6 75°; N4-C5-C6-C7 -168°; C5-C6-S9-C10 -166°; hydrogen bond N4-H···O11 2.26 Å,0.3
4,C1-C2-N4-C5 179°; C2-N4-C5-C6 -70°; N4-C5-C6-C7 -57°; C5-C6-S9-C10 -169°,6.7
5,C1-C2-N4-C5 -180°; C2-N4-C5-C6 -103°; N4-C5-C6-C7 54°; C5-C6-S9-C10 -166°,8.3

**N#C[C@H](CN)Cc1ccc(Cl)cc1**

conformer,shape,ΔE (kJ/mol)
1,C2-C3-C4-N5 -64°; C3-C4-N5-H17 -173°; C2-C3-C6-C7 -176°; C3-C6-C7-C8 -97°,0.0
2,C2-C3-C4-N5 57°; C3-C4-N5-H17 -61°; C2-C3-C6-C7 -63°; C3-C6-C7-C8 90°,3.4
3,C2-C3-C4-N5 60°; C3-C4-N5-H17 171°; C2-C3-C6-C7 -175°; C3-C6-C7-C8 -106°,3.8
4,C2-C3-C4-N5 61°; C3-C4-N5-H17 -69°; C2-C3-C6-C7 -63°; C3-C6-C7-C8 -86°,3.8
5,C2-C3-C4-N5 63°; C3-C4-N5-H17 -69°; C2-C3-C6-C7 67°; C3-C6-C7-C8 100°,4.4

**Cc1cc(/C=N\O[Si](C)(C)C)ccc1NC(=O)C1CC1**

conformer,shape,ΔE (kJ/mol)
1,C3-C4-C5-N6 -1°; C5-N6-O7-Si8 -178°; N6-O7-Si8-C9 -180°; C13-C14-N15-C16 -3°; C14-N15-C16-O17 1°,0.0
2,C3-C4-C5-N6 180°; C5-N6-O7-Si8 -180°; N6-O7-Si8-C9 -61°; C13-C14-N15-C16 -4°; C14-N15-C16-O17 0°,1.8
3,C3-C4-C5-N6 -176°; C5-N6-O7-Si8 175°; N6-O7-Si8-C9 61°; C13-C14-N15-C16 1°; C14-N15-C16-O17 0°,1.9
4,C3-C4-C5-N6 -179°; C5-N6-O7-Si8 -180°; N6-O7-Si8-C9 -60°; C13-C14-N15-C16 -111°; C14-N15-C16-O17 -179°,13.2

**c1ccc(OC[C@H]2CCc3conc3CC2)cc1**

conformer,shape,ΔE (kJ/mol)
1,C3-C4-O5-C6 -1°; C4-O5-C6-C7 -178°; O5-C6-C7-C8 62°,0.0
2,C3-C4-O5-C6 -180°; C4-O5-C6-C7 179°; O5-C6-C7-C8 171°,0.4
3,C3-C4-O5-C6 0°; C4-O5-C6-C7 180°; O5-C6-C7-C8 -64°,1.3
4,C3-C4-O5-C6 -178°; C4-O5-C6-C7 79°; O5-C6-C7-C8 60°,2.8